**Enthalpies of isomers (calculated, isolated molecules, 298.15 K, ±1 kJ/mol)**

C13H14S

| isomer | ΔH relative to the lowest isomer listed (kJ/mol) |
| --- | --- |
| Cc1ccc([C@H]2C=C[C@@H](S)C=C2)cc1 | 0 |
| Cc1ccc([C@H]2C=C[C@H](S)C=C2)cc1 | 0 |

C3H5BrO

| isomer | ΔH relative to the lowest isomer listed (kJ/mol) |
| --- | --- |
| CO/C=C/Br | 81 |
| C[C@@H]1O[C@H]1Br | 76 |
| C=COCBr | 66 |
| C=C[C@@H](O)Br | 31 |
| O/C=C\CBr | 22 |
| C/C(O)=C/Br | 0 |

C13H17NS

| isomer | ΔH relative to the lowest isomer listed (kJ/mol) |
| --- | --- |
| C=C[C@@H](S/C=C\N(C)C)c1ccccc1 | 13 |
| C=C[C@@H](S/C=C/N(C)C)c1ccccc1 | 0 |